# Heats of reaction (calculated, isolated molecules, 298.15 K, machine-learned potential, ±0.6 kcal/mol)

{"reaction": "CNC(=O)NCN + ClCl (chlorine) = NCNC(=O)NCCl + Cl (hydrogen chloride)", "type": "chlorination of a saturated carbon", "delta_h_kcal_per_mol": -30.3, "gibbs_energy_of_reaction_kcal_per_mol": -29.3, "log10_k": 21.5}
{"reaction": "CNC(=O)NCN + O (water) = CNC(=O)O + NCN", "type": "hydrolysis of the C(=O)-N bond", "delta_h_kcal_per_mol": 4.0, "gibbs_energy_of_reaction_kcal_per_mol": 2.6, "log10_k": -1.9}
{"reaction": "CSC1=NCCO1 + ClCl (chlorine) = CSC1=NCC(Cl)O1 + Cl (hydrogen chloride)", "type": "chlorination of a saturated carbon", "delta_h_kcal_per_mol": -31.8, "gibbs_energy_of_reaction_kcal_per_mol": -31.1, "log10_k": 22.8}
{"reaction": "CSC1=NCCO1 + OO (hydrogen peroxide) = CS(=O)C1=NCCO1 + O (water)", "type": "oxidation of the sulfur atom with hydrogen peroxide", "delta_h_kcal_per_mol": -42.0, "gibbs_energy_of_reaction_kcal_per_mol": -40.9, "log10_k": 30.0}
{"reaction": "C=CN1CCNCC1 + ClCl (chlorine) = C=CN1CCNC(Cl)C1 + Cl (hydrogen chloride)", "type": "chlorination of a saturated carbon", "delta_h_kcal_per_mol": -34.8, "gibbs_energy_of_reaction_kcal_per_mol": -34.4, "log10_k": 25.2}
{"reaction": "C=CN1CCNCC1 + Cl (hydrogen chloride) = CC(Cl)N1CCNCC1", "type": "addition of hydrogen chloride to the C=C bond", "delta_h_kcal_per_mol": -17.1, "gibbs_energy_of_reaction_kcal_per_mol": -6.5, "log10_k": 4.8}
{"reaction": "CCCC=CS + Cl (hydrogen chloride) = CCCC(Cl)CS", "type": "addition of hydrogen chloride to the C=C bond", "delta_h_kcal_per_mol": -15.3, "gibbs_energy_of_reaction_kcal_per_mol": -4.1, "log10_k": 3.0}
{"reaction": "CCCC=CS + O (water) = CCCCC(O)S", "type": "addition of water to the C=C bond", "delta_h_kcal_per_mol": -10.6, "gibbs_energy_of_reaction_kcal_per_mol": 0.9, "log10_k": -0.6}